# Computed bond strengths (gas phase, 298.15 K, machine-learned potential, ±0.03 eV)

## NC(=O)c1ccc2ccc(CO)nc2c1

bond	radicals formed	bond dissociation enthalpy (eV)
C-N	[NH2] (amino radical) + O=[C]c1ccc2ccc(CO)nc2c1	4.277
C-C	N[C]=O + OCc1ccc2cc[c]cc2n1	4.369
C-C	NC(=O)c1ccc2cc[c]nc2c1 + [CH2]O	4.233
C-O	[CH2]c1ccc2ccc(C(N)=O)cc2n1 + [OH] (hydroxyl radical)	3.673
N-H	[NH]C(=O)c1ccc2ccc(CO)nc2c1 + [H] (hydrogen atom)	4.810
C-H	NC(=O)c1[c]cc2ccc(CO)nc2c1 + [H] (hydrogen atom)	4.872
C-H	NC(=O)c1c[c]c2ccc(CO)nc2c1 + [H] (hydrogen atom)	4.907
C-H	NC(=O)c1ccc2[c]cc(CO)nc2c1 + [H] (hydrogen atom)	4.895
C-H	NC(=O)c1ccc2c[c]c(CO)nc2c1 + [H] (hydrogen atom)	4.925
C-H	NC(=O)c1ccc2ccc([CH]O)nc2c1 + [H] (hydrogen atom)	3.419
O-H	NC(=O)c1ccc2ccc(C[O])nc2c1 + [H] (hydrogen atom)	4.649
C-H	NC(=O)c1[c]c2nc(CO)ccc2cc1 + [H] (hydrogen atom)	4.899

## NC(=O)c1ccc2ccc(Cl)cc2n1

bond	radicals formed	bond dissociation enthalpy (eV)
C-N	[NH2] (amino radical) + O=[C]c1ccc2ccc(Cl)cc2n1	4.559
C-C	N[C]=O + Clc1ccc2cc[c]nc2c1	4.290
C-Cl	NC(=O)c1ccc2cc[c]cc2n1 + [Cl] (chlorine atom)	4.193
N-H	[NH]C(=O)c1ccc2ccc(Cl)cc2n1 + [H] (hydrogen atom)	5.046
C-H	NC(=O)c1[c]cc2ccc(Cl)cc2n1 + [H] (hydrogen atom)	5.028
C-H	NC(=O)c1c[c]c2ccc(Cl)cc2n1 + [H] (hydrogen atom)	4.892
C-H	NC(=O)c1ccc2[c]cc(Cl)cc2n1 + [H] (hydrogen atom)	4.918
C-H	NC(=O)c1ccc2c[c]c(Cl)cc2n1 + [H] (hydrogen atom)	4.983
C-H	NC(=O)c1ccc2ccc(Cl)[c]c2n1 + [H] (hydrogen atom)	5.056

## NC(=O)c1ccc2ccc(F)cc2n1

bond	radicals formed	bond dissociation enthalpy (eV)
C-N	[NH2] (amino radical) + O=[C]c1ccc2ccc(F)cc2n1	4.556
C-C	N[C]=O + Fc1ccc2cc[c]nc2c1	4.288
C-F	NC(=O)c1ccc2cc[c]cc2n1 + [F] (fluorine atom)	5.481
N-H	[NH]C(=O)c1ccc2ccc(F)cc2n1 + [H] (hydrogen atom)	5.044
C-H	NC(=O)c1[c]cc2ccc(F)cc2n1 + [H] (hydrogen atom)	5.029
C-H	NC(=O)c1c[c]c2ccc(F)cc2n1 + [H] (hydrogen atom)	4.889
C-H	NC(=O)c1ccc2[c]cc(F)cc2n1 + [H] (hydrogen atom)	4.926
C-H	NC(=O)c1ccc2c[c]c(F)cc2n1 + [H] (hydrogen atom)	5.010
C-H	NC(=O)c1ccc2ccc(F)[c]c2n1 + [H] (hydrogen atom)	5.099

## NC(=O)c1ccc2ccc(N)nc2c1

bond	radicals formed	bond dissociation enthalpy (eV)
C-N	[NH2] (amino radical) + Nc1ccc2ccc([C]=O)cc2n1	4.256
C-C	N[C]=O + Nc1ccc2cc[c]cc2n1	4.369
C-N	NC(=O)c1ccc2cc[c]nc2c1 + [NH2] (amino radical)	4.573
N-H	[NH]C(=O)c1ccc2ccc(N)nc2c1 + [H] (hydrogen atom)	4.800
C-H	NC(=O)c1[c]cc2ccc(N)nc2c1 + [H] (hydrogen atom)	4.869
C-H	NC(=O)c1c[c]c2ccc(N)nc2c1 + [H] (hydrogen atom)	4.890
C-H	NC(=O)c1ccc2[c]cc(N)nc2c1 + [H] (hydrogen atom)	4.890
C-H	NC(=O)c1ccc2c[c]c(N)nc2c1 + [H] (hydrogen atom)	4.891
N-H	[NH]c1ccc2ccc(C(N)=O)cc2n1 + [H] (hydrogen atom)	4.166
C-H	NC(=O)c1[c]c2nc(N)ccc2cc1 + [H] (hydrogen atom)	4.889